Calculated conformers of C/C=C\C=N\C(C)C (gas phase, atoms numbered as in the SMILES, hydrogens last, machine-learned potential, ±0.004 eV):

conformer,shape,energy above the lowest (eV)
1,C2-C3-C4-N5 179°; C4-N5-C6-C7 -121°,0.000
2,C2-C3-C4-N5 -19°; C4-N5-C6-C7 -118°,0.098
3,C2-C3-C4-N5 180°; C4-N5-C6-C7 -63°,0.139
4,C2-C3-C4-N5 17°; C4-N5-C6-C7 -124°,0.201